Reaction energies, computed (isolated molecules, 298.15 K, machine-learned potential, ±0.6 kcal/mol)

| reaction | type | ΔH (kcal/mol) |
| --- | --- | --- |
| C#Cc1ccc(F)nn1 + chlorine (ClCl) → C#Cc1cc(Cl)c(F)nn1 + hydrogen chloride (Cl) | chlorination of the aromatic ring | -25.6 |